Acidities, calculated (gas phase, 298.15 K, from a machine-learned potential, ±2 kJ/mol)

COc1ccc(CN)nn1:

ion formed: atom | deprotonation enthalpy (kJ/mol)
COc1ccc(C[NH-])nn1: N | 1607

COc1ccc(CO)nn1:

COc1ccc(C[O-])nn1: O | 1530